Conformers of CCc1ccc2cccc(CN)c2c1 (computed, gas phase, atoms numbered as in the SMILES, hydrogens last, from a machine-learned potential, ±0.004 eV)

| conformer | shape | energy above the lowest (eV) |
| --- | --- | --- |
| 1 | C1-C2-C3-C4 -73°; C9-C10-C11-N12 104°; C10-C11-N12-H27 -58° | 0.000 |
| 2 | C1-C2-C3-C4 75°; C9-C10-C11-N12 113°; C10-C11-N12-H27 -173° | 0.014 |
| 3 | C1-C2-C3-C4 75°; C9-C10-C11-N12 -1°; C10-C11-N12-H27 59° | 0.023 |
| 4 | C1-C2-C3-C4 70°; C9-C10-C11-N12 1°; C10-C11-N12-H27 -58° | 0.024 |